Conformers of O=C(/C=C\[C@H](O)C1CC1)[C@H]1CO1, computed (isolated molecules, atoms numbered as in the SMILES, hydrogens last, machine-learned potential, ±0.1 kcal/mol)

conformer,shape,ΔE (kcal/mol)
1,O1-C2-C3-C4 14°; C3-C4-C5-O6 -70°; C4-C5-O6-H16 71°; C4-C5-C7-C8 -83°; O1-C2-C10-C11 128°; hydrogen bond O6-H···O1 1.98 Å,0.00
2,O1-C2-C3-C4 -21°; C3-C4-C5-O6 -137°; C4-C5-O6-H16 -165°; C4-C5-C7-C8 -161°; O1-C2-C10-C11 132°,0.34
3,O1-C2-C3-C4 1°; C3-C4-C5-O6 45°; C4-C5-O6-H16 -64°; C4-C5-C7-C8 -155°; O1-C2-C10-C11 130°; hydrogen bond O6-H···O1 1.83 Å,0.82
4,O1-C2-C3-C4 0°; C3-C4-C5-O6 32°; C4-C5-O6-H16 -47°; C4-C5-C7-C8 163°; O1-C2-C10-C11 129°; hydrogen bond O6-H···O1 1.75 Å,0.96